**Isomers (computed, isolated molecules, 298.15 K, from a machine-learned potential, ±0.3 kcal/mol)**

C6H9NO4

| isomer | ΔH relative to the lowest isomer listed (kcal/mol) |
| --- | --- |
| CC#CC[C@@H](O)[C@H](O)[N+](=O)[O-] | 108.8 |
| CC(=O)CN(C=O)CC(=O)O | 0.0 |

C14H26N4O

| isomer | ΔH relative to the lowest isomer listed (kcal/mol) |
| --- | --- |
| CC(C)(CNO)[C@@]1(C#N)CCC[C@@H]2CCCN[C@@H]2N1 | 7.4 |
| CC(C)(CNO)[C@@]1(C#N)CCC[C@H]2CCCN[C@H]2N1 | 2.7 |
| CC(C)(CNO)[C@@]1(C#N)CCC[C@@H]2CCCN[C@H]2N1 | 0.9 |
| CC(C)(CNO)[C@@]1(C#N)CCC[C@H]2CCCN[C@@H]2N1 | 0.0 |

C11H14O4S

| isomer | ΔH relative to the lowest isomer listed (kcal/mol) |
| --- | --- |
| COc1ccc(CO/C=C\S(C)(=O)=O)cc1 | 2.8 |
| COc1ccc(CO/C=C/S(C)(=O)=O)cc1 | 0.0 |